Electron affinities of radicals, computed (isolated molecules, 298.15 K, from a machine-learned potential, ±0.02 eV)

radical,anion,electron affinity (eV)
[CH2]S(=O)(=O)C1OCOO1,[CH2-]S(=O)(=O)C1OCOO1,2.686